## Acidities (computed, isolated molecules, 298.15 K, ±2 kJ/mol)

### CCC[Si](C)(C)COc1nnc(C(O)=C(NC)SCB(O)O)o1

{"ion_formed": "CCC[Si](C)(C)COc1nnc(C(O)=C(NC)SCB([O-])O)o1", "atom": "O", "deprotonation_enthalpy_kj_per_mol": 1448}
{"ion_formed": "CCC[Si](C)(C)COc1nnc(C(O)=C([N-]C)SCB(O)O)o1", "atom": "N", "deprotonation_enthalpy_kj_per_mol": 1468}

### OCC1CCN(C(F)(F)F)CC1

{"ion_formed": "[O-]CC1CCN(C(F)(F)F)CC1", "atom": "O", "deprotonation_enthalpy_kj_per_mol": 1541}

### CC1([N+](=O)[O-])CCNCC1

{"ion_formed": "CC1([N+](=O)[O-])CC[N-]CC1", "atom": "N", "deprotonation_enthalpy_kj_per_mol": 1595}